Reaction enthalpies from bond strengths (computed, isolated molecules, 298.15 K, bond dissociation enthalpies in kcal/mol, machine-learned potential, ±0.5 kcal/mol)

O=[N+]([O-])c1cc(F)n[nH]1 + chloromethane, CCl -> nitromethane, C[N+](=O)[O-] + Fc1cc(Cl)[nH]n1; broken N-C in O=[N+]([O-])c1cc(F)n[nH]1 75.0, C-Cl in chloromethane, CCl 83.6; formed N-C in nitromethane, C[N+](=O)[O-] 60.5, C-Cl in Fc1cc(Cl)[nH]n1 100.3; ΔH 158.6 - 160.8 = -2.2 kcal/mol

CS(=O)(=O)c1cc(N)[nH]n1 + hydrogen, [H][H] -> ammonia, N + CS(=O)(=O)c1cc[nH]n1; broken N-C in CS(=O)(=O)c1cc(N)[nH]n1 110.2, H-H in hydrogen, [H][H] 104.1; formed N-H in ammonia, N 107.2, C-H in CS(=O)(=O)c1cc[nH]n1 120.3; ΔH 214.3 - 227.5 = -13.2 kcal/mol

N#CC(CO)C(=O)NCC1CC1 + chloromethane, CCl -> CC(=O)NCC1CC1 + N#CC(Cl)CO; broken C-C in N#CC(CO)C(=O)NCC1CC1 82.9, C-Cl in chloromethane, CCl 83.6; formed C-C in CC(=O)NCC1CC1 88.0, C-Cl in N#CC(Cl)CO 73.5; ΔH 166.5 - 161.5 = 5.0 kcal/mol

N#Cc1ccc(O)nn1 + hydrogen chloride, Cl -> N#Cc1nnc(O)cc1Cl + hydrogen, [H][H]; broken C-H in N#Cc1ccc(O)nn1 113.5, Cl-H in hydrogen chloride, Cl 103.0; formed C-Cl in N#Cc1nnc(O)cc1Cl 94.6, H-H in hydrogen, [H][H] 104.1; ΔH 216.5 - 198.7 = 17.8 kcal/mol

NC(C(=O)O)C(=O)NCCO + hydrogen peroxide, OO -> NC(O)C(=O)NCCO + O=C(O)O; broken C-C in NC(C(=O)O)C(=O)NCCO 82.2, O-O in hydrogen peroxide, OO 50.1; formed C-O in NC(O)C(=O)NCCO 89.7, C-O in O=C(O)O 111.2; ΔH 132.3 - 200.9 = -68.6 kcal/mol